# Conformers of OCN1CCN(C(F)(F)F)CC1, calculated (gas phase, atoms numbered as in the SMILES, hydrogens last, ±0.004 eV)

conformer: shape | energy above the lowest (eV)
- 1: H13-O1-C2-N3 54°; O1-C2-N3-C4 69°; C5-N6-C7-F8 -64°; C2 on N3 equatorial; C7 on N6 equatorial | 0.000
- 2: H13-O1-C2-N3 180°; O1-C2-N3-C4 -64°; C5-N6-C7-F8 56°; C2 on N3 equatorial; C7 on N6 equatorial | 0.036
- 3: H13-O1-C2-N3 180°; O1-C2-N3-C4 67°; C5-N6-C7-F8 -64°; C2 on N3 axial; C7 on N6 equatorial | 0.113
- 4: H13-O1-C2-N3 -153°; O1-C2-N3-C4 68°; C5-N6-C7-F8 176°; C2 on N3 equatorial; C7 on N6 equatorial | 0.124
- 5: H13-O1-C2-N3 179°; O1-C2-N3-C4 62°; C5-N6-C7-F8 61° | 0.329